Conformers of CNc1cc(C)n(C=O)c1C(C)=O, calculated (gas phase, atoms numbered as in the SMILES, hydrogens last, ±0.1 kcal/mol):

conformer,shape,relative energy (kcal/mol)
1,C1-N2-C3-C4 -13°; C5-N7-C8-O9 -159°; N7-C10-C11-C12 6°; hydrogen bond N2-H···O13 1.93 Å,0.00
2,C1-N2-C3-C4 -14°; C5-N7-C8-O9 0°; N7-C10-C11-C12 -178°,1.03
3,C1-N2-C3-C4 109°; C5-N7-C8-O9 2°; N7-C10-C11-C12 167°,4.98